Bond dissociation enthalpies (computed, isolated molecules, 298.15 K, ±2 kJ/mol):

C#CCC=C=CCC=O

| bond | radicals formed | bond dissociation enthalpy (kJ/mol) |
| --- | --- | --- |
| C-H | [C]#CCC=C=CCC=O + hydrogen atom ([H]) | 558 |
| C-C | [C]#C + [CH2]C=C=CCC=O | 466 |
| C-H | C#CC[C]=C=CCC=O + hydrogen atom ([H]) | 376 |
| C-H | C#CCC=C=CC[C]=O + hydrogen atom ([H]) | 373 |
| C-H | C#CCC=C=[C]CC=O + hydrogen atom ([H]) | 372 |
| C-H | C#CCC=C=C[CH]C=O + hydrogen atom ([H]) | 337 |
| C-H | C#C[CH]C=C=CCC=O + hydrogen atom ([H]) | 332 |
| C-C | [CH]=C=CCC#C + [CH2]C=O | 302 |
| C-C | C#CCC=C=C[CH2] + formyl radical ([CH]=O) | 294 |
| C-C | C#C[CH2] + [CH]=C=CCC=O | 280 |

C#CCC=C=CCCC#N

| bond | radicals formed | bond dissociation enthalpy (kJ/mol) |
| --- | --- | --- |
| C-H | [C]#CCC=C=CCCC#N + hydrogen atom ([H]) | 558 |
| C-C | C#CCC=C=CC[CH2] + [C]#N | 512 |
| C-C | [C]#C + [CH2]C=C=CCCC#N | 468 |
| C-H | C#CCC=C=CC[CH]C#N + hydrogen atom ([H]) | 396 |
| C-H | C#CC[C]=C=CCCC#N + hydrogen atom ([H]) | 380 |
| C-H | C#CCC=C=[C]CCC#N + hydrogen atom ([H]) | 378 |
| C-H | C#CCC=C=C[CH]CC#N + hydrogen atom ([H]) | 369 |
| C-C | [CH]=C=CCC#C + [CH2]CC#N | 342 |
| C-H | C#C[CH]C=C=CCCC#N + hydrogen atom ([H]) | 334 |
| C-C | C#CCC=C=C[CH2] + [CH2]C#N | 300 |
| C-C | C#C[CH2] + [CH]=C=CCCC#N | 286 |

C#CCC=C=CCP(C)C

| bond | radicals formed | bond dissociation enthalpy (kJ/mol) |
| --- | --- | --- |
| C-H | [C]#CCC=C=CCP(C)C + hydrogen atom ([H]) | 558 |
| C-C | [C]#C + [CH2]C=C=CCP(C)C | 466 |
| C-H | C#CCC=C=CCP([CH2])C + hydrogen atom ([H]) | 408 |
| C-H | C#CC[C]=C=CCP(C)C + hydrogen atom ([H]) | 373 |
| C-H | C#CCC=C=[C]CP(C)C + hydrogen atom ([H]) | 366 |
| C-H | C#CCC=C=C[CH]P(C)C + hydrogen atom ([H]) | 362 |
| C-H | C#C[CH]C=C=CCP(C)C + hydrogen atom ([H]) | 333 |
| C-C | [CH]=C=CCC#C + [CH2]P(C)C | 316 |
| C-P | C#CCC=C=CC[P]C + methyl radical ([CH3]) | 312 |
| C-C | C#C[CH2] + [CH]=C=CCP(C)C | 279 |
| C-P | C#CCC=C=C[CH2] + C[P]C | 257 |

C#CCC=C=Cc1ccc(OC)cc1

| bond | radicals formed | bond dissociation enthalpy (kJ/mol) |
| --- | --- | --- |
| C-H | [C]#CCC=C=Cc1ccc(OC)cc1 + hydrogen atom ([H]) | 558 |
| C-H | C#CCC=C=Cc1[c]cc(OC)cc1 + hydrogen atom ([H]) | 472 |
| C-H | C#CCC=C=Cc1c[c]c(OC)cc1 + hydrogen atom ([H]) | 471 |
| C-C | [C]#C + [CH2]C=C=Cc1ccc(OC)cc1 | 467 |
| C-O | C#CCC=C=Cc1cc[c]cc1 + methoxy radical (C[O]) | 427 |
| C-H | C#CCC=C=Cc1ccc(O[CH2])cc1 + hydrogen atom ([H]) | 408 |
| C-C | [CH]=C=CCC#C + COc1cc[c]cc1 | 405 |
| C-H | C#CCC=C=[C]c1ccc(OC)cc1 + hydrogen atom ([H]) | 360 |
| C-H | C#CC[C]=C=Cc1ccc(OC)cc1 + hydrogen atom ([H]) | 350 |
| C-H | C#C[CH]C=C=Cc1ccc(OC)cc1 + hydrogen atom ([H]) | 333 |
| C-O | C#CCC=C=Cc1ccc([O])cc1 + methyl radical ([CH3]) | 258 |
| C-C | C#C[CH2] + [CH]=C=Cc1ccc(OC)cc1 | 255 |

C#CCCC=C=C

| bond | radicals formed | bond dissociation enthalpy (kJ/mol) |
| --- | --- | --- |
| C-H | [C]#CCCC=C=C + hydrogen atom ([H]) | 558 |
| C-C | [C]#C + [CH2]CC=C=C | 526 |
| C-H | [CH]=C=CCCC#C + hydrogen atom ([H]) | 377 |
| C-H | C#C[CH]CC=C=C + hydrogen atom ([H]) | 375 |
| C-H | C#CCC[C]=C=C + hydrogen atom ([H]) | 370 |
| C-H | C#CC[CH]C=C=C + hydrogen atom ([H]) | 367 |
| C-C | C#CC[CH2] + [CH]=C=C | 337 |
| C-C | C#C[CH2] + [CH2]C=C=C | 277 |

C#CCCC=C=CCC(C)=O

| bond | radicals formed | bond dissociation enthalpy (kJ/mol) |
| --- | --- | --- |
| C-H | [C]#CCCC=C=CCC(C)=O + hydrogen atom ([H]) | 553 |
| C-C | [C]#C + [CH2]CC=C=CCC(C)=O | 528 |
| C-H | C#CCCC=C=CCC([CH2])=O + hydrogen atom ([H]) | 407 |
| C-H | C#C[CH]CC=C=CCC(C)=O + hydrogen atom ([H]) | 378 |
| C-H | C#CCCC=C=[C]CC(C)=O + hydrogen atom ([H]) | 375 |
| C-H | C#CCC[C]=C=CCC(C)=O + hydrogen atom ([H]) | 371 |
| C-H | C#CC[CH]C=C=CCC(C)=O + hydrogen atom ([H]) | 368 |
| C-C | C#CCCC=C=CC[C]=O + methyl radical ([CH3]) | 353 |
| C-H | C#CCCC=C=C[CH]C(C)=O + hydrogen atom ([H]) | 343 |
| C-C | C#CC[CH2] + [CH]=C=CCC(C)=O | 339 |
| C-C | [CH]=C=CCCC#C + [CH2]C(C)=O | 311 |
| C-C | C#CCCC=C=C[CH2] + acetyl radical (C[C]=O) | 298 |
| C-C | C#C[CH2] + [CH2]C=C=CCC(C)=O | 281 |

C(=CCc1cccs1)=Cc1ccccc1

| bond | radicals formed | bond dissociation enthalpy (kJ/mol) |
| --- | --- | --- |
| C-H | C(=CCc1cc[c]s1)=Cc1ccccc1 + hydrogen atom ([H]) | 492 |
| C-H | C(=CCc1[c]ccs1)=Cc1ccccc1 + hydrogen atom ([H]) | 483 |
| C-H | C(=CCc1c[c]cs1)=Cc1ccccc1 + hydrogen atom ([H]) | 482 |
| C-H | C(=CCc1cccs1)=Cc1[c]cccc1 + hydrogen atom ([H]) | 475 |
| C-H | C(=CCc1cccs1)=Cc1cc[c]cc1 + hydrogen atom ([H]) | 472 |
| C-H | C(=CCc1cccs1)=Cc1c[c]ccc1 + hydrogen atom ([H]) | 471 |
| C-C | [CH]=C=CCc1cccs1 + phenyl radical ([c]1ccccc1) | 403 |
| C-C | [CH2]C=C=Cc1ccccc1 + [c]1cccs1 | 400 |
| C-H | [C](=C=CCc1cccs1)c1ccccc1 + hydrogen atom ([H]) | 364 |
| C-H | [C](=C=Cc1ccccc1)Cc1cccs1 + hydrogen atom ([H]) | 348 |
| C-H | C(=C[CH]c1cccs1)=Cc1ccccc1 + hydrogen atom ([H]) | 327 |
| C-C | [CH]=C=Cc1ccccc1 + [CH2]c1cccs1 | 247 |

C=C(C)C=C=CC

| bond | radicals formed | bond dissociation enthalpy (kJ/mol) |
| --- | --- | --- |
| C-H | [CH]=C(C)C=C=CC + hydrogen atom ([H]) | 471 |
| C-C | C=[C]C=C=CC + methyl radical ([CH3]) | 404 |
| C-C | C=[C]C + [CH]=C=CC | 384 |
| C-H | [CH2]C(=C)C=C=CC + hydrogen atom ([H]) | 377 |
| C-H | [CH2]C=C=CC(=C)C + hydrogen atom ([H]) | 373 |
| C-H | C=C(C)[C]=C=CC + hydrogen atom ([H]) | 363 |
| C-H | C=C(C)C=C=[C]C + hydrogen atom ([H]) | 340 |
| C-C | [CH]=C=CC(=C)C + methyl radical ([CH3]) | 308 |